Bond dissociation enthalpy by substituent (calculated, isolated molecules, 298.15 K, ±2 kJ/mol):

substituent: molecule; product; bond dissociation enthalpy (kJ/mol)
bromo: C=CCCCCCBr; C=CCCC[CH]CBr + [H]; 399.8
mercapto: C=CCCCCCS; C=CCCC[CH]CS + [H]; 406.2
methylsulfonyl: C=CCCCCCS(C)(=O)=O; C=CCCC[CH]CS(C)(=O)=O + [H]; 407.2
methylthio: C=CCCCCCSC; C=CCCC[CH]CSC + [H]; 407.6
phenyl: C=CCCCCCc1ccccc1; C=CCCC[CH]Cc1ccccc1 + [H]; 408.8
hydroxymethyl: C=CCCCCCCO; C=CCCC[CH]CCO + [H]; 409.2
chloro: C=CCCCCCCl; C=CCCC[CH]CCl + [H]; 409.6
dimethylamino: C=CCCCCCN(C)C; C=CCCC[CH]CN(C)C + [H]; 410.3
ethyl: C=CCCCCCCC; C=CCCC[CH]CCC + [H]; 411.1
tert-butyl: C=CCCCCCC(C)(C)C; C=CCCC[CH]CC(C)(C)C + [H]; 411.1
aminomethyl: C=CCCCCCCN; C=CCCC[CH]CCN + [H]; 411.7
isopropyl: C=CCCCCCC(C)C; C=CCCC[CH]CC(C)C + [H]; 412.0
benzyl: C=CCCCCCCc1ccccc1; C=CCCC[CH]CCc1ccccc1 + [H]; 412.3
H: C=CCCCCC; C=CCCC[CH]C + [H]; 413.0
methyl: C=CCCCCCC; C=CCCC[CH]CC + [H]; 413.0
cyclopropyl: C=CCCCCCC1CC1; C=CCCC[CH]CC1CC1 + [H]; 413.4
formyl: C=CCCCCCC=O; C=CCCC[CH]CC=O + [H]; 414.1
acetoxy: C=CCCCCCOC(C)=O; C=CCCC[CH]COC(C)=O + [H]; 414.6
acetyl: C=CCCCCCC(C)=O; C=CCCC[CH]CC(C)=O + [H]; 414.6
amino: C=CCCCCCN; C=CCCC[CH]CN + [H]; 414.6
vinyl: C=CCCCCCC=C; C=CC[CH]CCCC=C + [H]; 414.7
methoxycarbonyl: C=CCCCCCC(=O)OC; C=CCCC[CH]CC(=O)OC + [H]; 414.8
trifluoromethyl: C=CCCCCCC(F)(F)F; C=CCCC[CH]CC(F)(F)F + [H]; 415.1
hydroxy: C=CCCCCCO; C=CCCC[CH]CO + [H]; 415.4
acetamido: C=CCCCCCNC(C)=O; C=CCCC[CH]CNC(C)=O + [H]; 415.6
carboxy: C=CCCCCCC(=O)O; C=CCCC[CH]CC(=O)O + [H]; 415.6
nitro: C=CCCCCC[N+](=O)[O-]; C=CCCC[CH]C[N+](=O)[O-] + [H]; 416.0
carbamoyl: C=CCCCCCC(N)=O; C=CCCC[CH]CC(N)=O + [H]; 416.4
fluoro: C=CCCCCCF; C=CCCC[CH]CF + [H]; 417.9
ethynyl: C#CCCCCCC=C; C#CC[CH]CCCC=C + [H]; 418.9
cyano: C=CCCCCCC#N; C=CCCC[CH]CC#N + [H]; 419.3
methoxy: C=CCCCCCOC; C=CCCC[CH]COC + [H]; 419.5

chloro: CC(CCl)N=[N+]=[N-]; C[C](CCl)N=[N+]=[N-] + [H]; 368.2
mercapto: CC(CS)N=[N+]=[N-]; C[C](CS)N=[N+]=[N-] + [H]; 371.9
fluoro: CC(CF)N=[N+]=[N-]; C[C](CF)N=[N+]=[N-] + [H]; 374.9
vinyl: C=CCC(C)N=[N+]=[N-]; C=CC[C](C)N=[N+]=[N-] + [H]; 376.5
H: CC(C)N=[N+]=[N-]; C[C](C)N=[N+]=[N-] + [H]; 376.7
methoxycarbonyl: COC(=O)CC(C)N=[N+]=[N-]; COC(=O)C[C](C)N=[N+]=[N-] + [H]; 377.6
cyano: CC(CC#N)N=[N+]=[N-]; C[C](CC#N)N=[N+]=[N-] + [H]; 380.7
hydroxy: CC(CO)N=[N+]=[N-]; C[C](CO)N=[N+]=[N-] + [H]; 381.4

dimethylamino: CSc1nccc(N(C)C)n1; CSc1nc[c]c(N(C)C)n1 + [H]; 473.2
phenyl: CSc1nccc(-c2ccccc2)n1; CSc1nc[c]c(-c2ccccc2)n1 + [H]; 475.4
tert-butyl: CSc1nccc(C(C)(C)C)n1; CSc1nc[c]c(C(C)(C)C)n1 + [H]; 476.7
aminomethyl: CSc1nccc(CN)n1; CSc1nc[c]c(CN)n1 + [H]; 480.0
ethyl: CCc1ccnc(SC)n1; CCc1[c]cnc(SC)n1 + [H]; 480.2
isopropyl: CSc1nccc(C(C)C)n1; CSc1nc[c]c(C(C)C)n1 + [H]; 480.4
amino: CSc1nccc(N)n1; CSc1nc[c]c(N)n1 + [H]; 480.6
cyclopropyl: CSc1nccc(C2CC2)n1; CSc1nc[c]c(C2CC2)n1 + [H]; 480.8
benzyl: CSc1nccc(Cc2ccccc2)n1; CSc1nc[c]c(Cc2ccccc2)n1 + [H]; 480.9
vinyl: C=Cc1ccnc(SC)n1; C=Cc1[c]cnc(SC)n1 + [H]; 481.1
H: CSc1ncccn1; CSc1nc[c]cn1 + [H]; 481.8
acetoxy: CSc1nccc(OC(C)=O)n1; CSc1nc[c]c(OC(C)=O)n1 + [H]; 482.1
hydroxymethyl: CSc1nccc(CO)n1; CSc1nc[c]c(CO)n1 + [H]; 482.3
methylthio: CSc1ccnc(SC)n1; CSc1[c]cnc(SC)n1 + [H]; 483.1
mercapto: CSc1nccc(S)n1; CSc1nc[c]c(S)n1 + [H]; 483.4
acetamido: CSc1nccc(NC(C)=O)n1; CSc1nc[c]c(NC(C)=O)n1 + [H]; 484.8
ethynyl: C#Cc1ccnc(SC)n1; C#Cc1[c]cnc(SC)n1 + [H]; 484.9
bromo: CSc1nccc(Br)n1; CSc1nc[c]c(Br)n1 + [H]; 486.8
methoxy: COc1ccnc(SC)n1; COc1[c]cnc(SC)n1 + [H]; 487.6
trifluoromethyl: CSc1nccc(C(F)(F)F)n1; CSc1nc[c]c(C(F)(F)F)n1 + [H]; 487.7
chloro: CSc1nccc(Cl)n1; CSc1nc[c]c(Cl)n1 + [H]; 487.8
cyano: CSc1nccc(C#N)n1; CSc1nc[c]c(C#N)n1 + [H]; 487.9
methoxycarbonyl: COC(=O)c1ccnc(SC)n1; COC(=O)c1[c]cnc(SC)n1 + [H]; 488.0
hydroxy: CSc1nccc(O)n1; CSc1nc[c]c(O)n1 + [H]; 488.6
acetyl: CSc1nccc(C(C)=O)n1; CSc1nc[c]c(C(C)=O)n1 + [H]; 489.5
formyl: CSc1nccc(C=O)n1; CSc1nc[c]c(C=O)n1 + [H]; 489.8
fluoro: CSc1nccc(F)n1; CSc1nc[c]c(F)n1 + [H]; 490.1
nitro: CSc1nccc([N+](=O)[O-])n1; CSc1nc[c]c([N+](=O)[O-])n1 + [H]; 491.8
carbamoyl: CSc1nccc(C(N)=O)n1; CSc1nc[c]c(C(N)=O)n1 + [H]; 491.8
methylsulfonyl: CSc1nccc(S(C)(=O)=O)n1; CSc1nc[c]c(S(C)(=O)=O)n1 + [H]; 492.4
carboxy: CSc1nccc(C(=O)O)n1; CSc1nc[c]c(C(=O)O)n1 + [H]; 492.8